# Isomers (computed, gas phase, 298.15 K)

## C14H13N3S (±0.8 kcal/mol)

| isomer | ΔH relative to the lowest isomer listed (kcal/mol) |
| --- | --- |
| c1cncc(CCCc2cncc3scnc23)c1 | 0.0 |
| C(=N\c1ccccc1)/c1cnc2c(n1)SCCC2 | 11.2 |
| C#Cc1nncc(Sc2ccc(C(C)C)cc2)n1 | 71.4 |

## C8H17N3O3 (±0.2 kcal/mol)

| isomer | ΔH relative to the lowest isomer listed (kcal/mol) |
| --- | --- |
| CC(C)([C@H](/C=N/O)NO)[C@@H]1C[C@H]1NO | 0.0 |
| CC(C)([C@H](/C=N/O)NO)[C@@H]1C[C@@H]1NO | 1.2 |
| CC(C)([C@H]1C[C@H]1NO)[C@H](/C=N\O)NO | 4.1 |
| CC(C)([C@H](/C=N\O)NO)[C@@H]1C[C@@H]1NO | 7.2 |

## C7H6BrNO (±0.5 kcal/mol)

| isomer | ΔH relative to the lowest isomer listed (kcal/mol) |
| --- | --- |
| NC(=O)c1ccccc1Br | 0.0 |
| Nc1cc(Br)cc(C=O)c1 | 12.9 |
| CC(=O)c1cncc(Br)c1 | 16.0 |
| CC(=O)c1ccncc1Br | 20.2 |

## C8H11NO (±0.2 kcal/mol)

| isomer | ΔH relative to the lowest isomer listed (kcal/mol) |
| --- | --- |
| CC#C/C=C/C=N/COC | 0.0 |
| CC#C/C=C\C=N\COC | 0.1 |
| CC#C/C=C/C=N\COC | 3.4 |
| CC#C/C=C\C=N/COC | 3.8 |

## C8H6OS2 (±0.5 kcal/mol)

| isomer | ΔH relative to the lowest isomer listed (kcal/mol) |
| --- | --- |
| Sc1ccc2cc(S)oc2c1 | 0.0 |
| Sc1ccc(-c2ccco2)s1 | 11.0 |

## C16H16OS (±0.3 kcal/mol)

| isomer | ΔH relative to the lowest isomer listed (kcal/mol) |
| --- | --- |
| C=C[C@H](S/C=C/c1ccc(C)cc1)c1ccco1 | 0.0 |
| C=C[C@H](S/C=C\c1ccc(C)cc1)c1ccco1 | 0.6 |

## C16H13ClN2O3S (±0.3 kcal/mol)

| isomer | ΔH relative to the lowest isomer listed (kcal/mol) |
| --- | --- |
| CCO[C@H]1c2cnc(Cl)cc2S[C@@H]1Oc1cc(O)ccc1C#N | 0.0 |
| CCO[C@H]1c2cnc(Cl)cc2S[C@H]1Oc1cc(O)ccc1C#N | 0.8 |

## C8H15F3N2O (±0.2 kcal/mol)

| isomer | ΔH relative to the lowest isomer listed (kcal/mol) |
| --- | --- |
| C[C@H]1CNCNC[C@@H](OC(F)(F)F)C1 | 0.0 |
| C[C@H]1CNCNC[C@H](OC(F)(F)F)C1 | 1.8 |